Reaction enthalpies from bond strengths, computed (isolated molecules, 298.15 K, bond dissociation enthalpies in kcal/mol, machine-learned potential, ±0.6 kcal/mol)

CC(C)(C)CC(N)c1ccc([N+](=O)[O-])cc1 + S -> NC(S)c1ccc([N+](=O)[O-])cc1 + CC(C)(C)C; broken C-C in CC(C)(C)CC(N)c1ccc([N+](=O)[O-])cc1 67.1, S-H in S 90.9; formed C-S in NC(S)c1ccc([N+](=O)[O-])cc1 53.5, C-H in CC(C)(C)C 102.5; ΔH 158.0 - 156.0 = 2.0 kcal/mol

COc1cnsc1 + Cl -> ClCOc1cnsc1 + [H][H]; broken C-H in COc1cnsc1 98.3, Cl-H in Cl 103.0; formed C-Cl in ClCOc1cnsc1 82.8, H-H in [H][H] 104.1; ΔH 201.3 - 186.9 = 14.4 kcal/mol